## Computed bonds broken and formed (gas phase, 298.15 K, bond dissociation enthalpies in kcal/mol, from a machine-learned potential, ±0.5 kcal/mol)

CSC1CCCC(S)N1 + Cl → CCl + SC1CCCC(S)N1
Broken: C-S in CSC1CCCC(S)N1 72.5, Cl-H in Cl 103.0
Formed: C-Cl in CCl 83.6, S-H in SC1CCCC(S)N1 87.2
ΔH = 175.5 - 170.8 = 4.7 kcal/mol